## Proton affinities, computed (gas phase, 298.15 K, ±0.02 eV)

### C1CSC2NCNC2C1

ion formed	atom	proton affinity (eV)
C1CSC2NC[NH2+]C2C1	N	9.811
C1CSC2[NH2+]CNC2C1	N	9.761
C1C[SH+]C2NCNC2C1	S	9.046

### C1CSC2NCOC2C1

ion formed	atom	proton affinity (eV)
C1CSC2[NH2+]COC2C1	N	9.519
C1C[SH+]C2NCOC2C1	S	8.920

### C1CSC2OCCC2C1

ion formed	atom	proton affinity (eV)
C1C[SH+]C2OCCC2C1	S	8.939
C1CSC2[OH+]CCC2C1	O	8.821

### C1CSC2OCNC2C1

ion formed	atom	proton affinity (eV)
C1CSC2OC[NH2+]C2C1	N	9.575
C1C[SH+]C2OCNC2C1	S	8.861

### C1CSC2SCCC2C1

ion formed	atom	proton affinity (eV)
C1C[SH+]C2SCCC2C1	S	8.973
C1CSC2[SH+]CCC2C1	S	8.789

### C1CSC2SCSC2C1

ion formed	atom	proton affinity (eV)
C1C[SH+]C2SCSC2C1	S	8.977
C1CSC2SC[SH+]C2C1	S	8.809
C1CSC2[SH+]CSC2C1	S	8.638

### C1CSCC2CCC2C1

ion formed	atom	proton affinity (eV)
C1C[SH+]CC2CCC2C1	S	8.931

### C1CSCCC2NC2C1

ion formed	atom	proton affinity (eV)
C1CSCCC2[NH2+]C2C1	N	9.793
C1C[SH+]CCC2NC2C1	S	8.950

### C1CSCSC1

ion formed	atom	proton affinity (eV)
C1CSC[SH+]C1	S	8.703

### C1Cc2n[nH]nc21

ion formed	atom	proton affinity (eV)
C1Cc2[nH+][nH]nc21	N	8.896

### C1Cc2n[nH]nc2N1

ion formed	atom	proton affinity (eV)
C1Cc2n[nH][nH+]c2N1	N	9.257
C1Cc2n[nH]nc2[NH2+]1	N	9.118
C1Cc2[nH+][nH]nc2N1	N	9.029

### C1Cc2nnoc2C1

ion formed	atom	proton affinity (eV)
C1Cc2[nH+]noc2C1	N	8.664
C1Cc2n[nH+]oc2C1	N	8.451